# Computed bond dissociation enthalpies of COc1cc(OCC[Si](C)(C)C)c(Br)cn1 (isolated molecules, 298.15 K, from a machine-learned potential, ±0.03 eV)

bond	radicals formed	bond dissociation enthalpy (eV)
C-O	methyl radical, [CH3] + C[Si](C)(C)CCOc1cc([O])ncc1Br	3.146
C-O	COc1cc([O])c(Br)cn1 + [CH2]C[Si](C)(C)C	3.199
C-Br	COc1cc(OCC[Si](C)(C)C)[c]cn1 + bromine atom, [Br]	3.595
C-C	[CH2]Oc1cc(OC)ncc1Br + [CH2][Si](C)(C)C	3.834
C-Si	[CH2]COc1cc(OC)ncc1Br + C[Si](C)C	4.015
C-Si	COc1cc(OCC[Si](C)C)c(Br)cn1 + methyl radical, [CH3]	4.028
C-H	COc1cc(O[CH]C[Si](C)(C)C)c(Br)cn1 + hydrogen atom, [H]	4.148
C-H	COc1cc(OC[CH][Si](C)(C)C)c(Br)cn1 + hydrogen atom, [H]	4.222
C-H	[CH2]Oc1cc(OCC[Si](C)(C)C)c(Br)cn1 + hydrogen atom, [H]	4.275
C-H	[CH2][Si](C)(C)CCOc1cc(OC)ncc1Br + hydrogen atom, [H]	4.399
C-O	methoxy radical, C[O] + C[Si](C)(C)CCOc1c[c]ncc1Br	4.554
C-O	COc1c[c]c(Br)cn1 + C[Si](C)(C)CC[O]	4.594
C-H	COc1cc(OCC[Si](C)(C)C)c(Br)[c]n1 + hydrogen atom, [H]	4.738
C-H	COc1[c]c(OCC[Si](C)(C)C)c(Br)cn1 + hydrogen atom, [H]	4.960